Proton affinities (computed, gas phase, 298.15 K, ±0.5 kcal/mol)

CC(=O)CNC(=O)OCF

{"ion_formed": "CC(=O)CNC(=[OH+])OCF", "atom": "O", "proton_affinity_kcal_per_mol": 207.0}

CC(=O)CNC(=O)OCN

{"ion_formed": "CC(=O)CNC(=O)OC[NH3+]", "atom": "N", "proton_affinity_kcal_per_mol": 220.3}
{"ion_formed": "CC(=O)CNC(=[OH+])OCN", "atom": "O", "proton_affinity_kcal_per_mol": 215.8}